**Computed proton affinities (gas phase, 298.15 K, ±0.5 kcal/mol)**

C1COC2CCSC2C1:

ion formed: atom, proton affinity (kcal/mol)
- C1COC2CC[SH+]C2C1: S, 207.0
- C1C[OH+]C2CCSC2C1: O, 198.3

C1COC2CNC2C1:

- C1COC2C[NH2+]C2C1: N, 229.2
- C1C[OH+]C2CNC2C1: O, 202.8

C1COC2COCC2C1:

- C1COC2C[OH+]CC2C1: O, 201.7
- C1C[OH+]C2COCC2C1: O, 196.1

C1COC2CSCOC2C1:

- C1COC2C[SH+]COC2C1: S, 204.9
- C1C[OH+]C2CSCOC2C1: O, 203.8
- C1COC2CSC[OH+]C2C1: O, 194.5

C1COC2NCC2C1:

- C1COC2[NH2+]CC2C1: N, 226.2

C1COC2NCNC2C1:

- C1COC2NC[NH2+]C2C1: N, 227.2
- C1COC2[NH2+]CNC2C1: N, 224.5

C1COC2NCOC2C1:

- C1COC2[NH2+]COC2C1: N, 220.5
- C1COC2NC[OH+]C2C1: O, 196.5

C1COC2OCC2C1:

- C1C[OH+]C2OCC2C1: O, 197.0

C1COC2OCNC2C1:

- C1COC2OC[NH2+]C2C1: N, 222.0
- C1C[OH+]C2OCNC2C1: O, 204.5

C1COC2SC2C1:

- C1C[OH+]C2SC2C1: O, 191.4

C1COC2SCCC2C1:

- C1COC2[SH+]CCC2C1: S, 206.6
- C1C[OH+]C2SCCC2C1: O, 202.9